## Computed geometry and vibrations (isolated molecules, Å, at the energy minimum)

### CCC(=O)n1nccc1N, C6H9N3O

19
CCC(=O)n1nccc1N
C -0.63 -2.95 0.90
C -0.24 -1.50 1.13
C -0.20 -0.72 -0.16
O -0.42 -1.21 -1.25
N 0.11 0.63 -0.04
N 0.43 1.17 1.19
C 0.73 2.42 0.92
C 0.61 2.74 -0.46
C 0.21 1.56 -1.05
N -0.14 1.27 -2.34
H -1.62 -3.02 0.45
H 0.07 -3.44 0.24
H -0.65 -3.48 1.85
H 0.74 -1.41 1.60
H -0.92 -0.99 1.81
H 1.02 3.08 1.72
H 0.78 3.68 -0.94
H 0.27 1.88 -3.03
H -0.17 0.29 -2.56

Harmonic vibrations (cm^-1): 64, 85, 140, 176, 221, 293, 323, 331, 394, 449, 527, 551, 574, 645, 692, 702, 755, 762, 808, 911, 916, 978, 1029, 1057, 1089, 1112, 1121, 1200, 1254, 1285, 1314, 1369, 1411, 1426, 1450, 1459, 1503, 1510, 1536, 1602, 1656, 1767, 3057, 3070, 3104, 3136, 3140, 3245, 3273, 3561, 3698
Zero-point energy: 4.199 eV
Entropy at 298.15 K (vibrations below 60 cm^-1 counted as 60): 399.6 J/(mol K)
Rotational constants (GHz): 2.640, 1.030, 0.748

### CCC(=O)n1nnc(NC(=O)OC)c1C, C8H12N4O3

27
CCC(=O)n1nnc(NC(=O)OC)c1C
C 0.31 4.61 -1.82
C -0.12 3.16 -1.96
C 0.46 2.31 -0.87
O 1.21 2.70 -0.01
N 0.08 0.94 -0.90
N -0.81 0.51 -1.83
N -1.01 -0.75 -1.62
C -0.25 -1.14 -0.56
N -0.28 -2.46 -0.12
C -0.56 -2.79 1.18
O -0.56 -2.02 2.11
O -0.81 -4.10 1.27
C -1.08 -4.55 2.60
C 0.48 -0.08 -0.08
C 1.48 0.01 1.01
H 1.39 4.71 -1.84
H -0.04 5.03 -0.88
H -0.11 5.20 -2.63
H 0.19 2.74 -2.92
H -1.20 3.05 -1.94
H -0.51 -3.16 -0.81
H -0.22 -4.37 3.24
H -1.29 -5.61 2.51
H -1.94 -4.02 3.01
H 1.08 0.54 1.87
H 2.37 0.53 0.67
H 1.74 -1.00 1.33

Harmonic vibrations (cm^-1): 34, 55, 56, 69, 81, 126, 134, 143, 166, 182, 218, 249, 261, 284, 297, 334, 366, 398, 470, 514, 545, 559, 667, 680, 712, 737, 756, 785, 808, 844, 970, 987, 990, 1030, 1067, 1100, 1112, 1117, 1160, 1190, 1215, 1222, 1227, 1278, 1288, 1318, 1364, 1399, 1427, 1430, 1454, 1461, 1478, 1482, 1491, 1497, 1504, 1511, 1512, 1567, 1672, 1804, 1809, 3059, 3066, 3068, 3068, 3105, 3139, 3141, 3142, 3152, 3160, 3182, 3633
Zero-point energy: 5.801 eV
Entropy at 298.15 K (vibrations below 60 cm^-1 counted as 60): 528.8 J/(mol K)
Rotational constants (GHz): 1.856, 0.270, 0.246

### CC[C@H](C(=O)[C@]1(C#N)CS1)c1nc(NN)c[nH]1, C10H13N5OS

30
CC[C@H](C(=O)[C@]1(C#N)CS1)c1nc(NN)c[nH]1
C -2.81 1.85 -0.71
C -1.47 1.74 0.01
C -0.68 0.49 -0.39
C -1.44 -0.76 0.04
O -1.75 -0.96 1.19
C -1.72 -1.81 -1.02
C -2.15 -1.32 -2.31
N -2.53 -0.90 -3.32
C -2.18 -3.14 -0.56
S -0.44 -3.11 -1.03
C 0.68 0.45 0.23
N 1.80 0.72 -0.41
C 2.79 0.61 0.53
N 4.10 0.88 0.18
N 5.10 0.30 1.00
C 2.27 0.26 1.75
N 0.90 0.18 1.53
H -3.33 2.76 -0.42
H -3.46 1.00 -0.46
H -2.67 1.86 -1.79
H -0.85 2.61 -0.21
H -1.62 1.72 1.09
H -0.53 0.48 -1.47
H -2.83 -3.69 -1.23
H -2.38 -3.22 0.50
H 4.28 0.67 -0.79
H 5.26 0.93 1.78
H 4.77 -0.58 1.37
H 2.71 0.10 2.71
H 0.19 -0.11 2.19

Harmonic vibrations (cm^-1): 15, 29, 41, 74, 84, 106, 123, 130, 162, 168, 189, 210, 253, 262, 275, 301, 338, 351, 383, 399, 469, 494, 535, 562, 568, 620, 656, 660, 685, 701, 729, 755, 763, 815, 837, 852, 898, 936, 942, 946, 1012, 1028, 1044, 1068, 1094, 1110, 1122, 1137, 1185, 1230, 1267, 1272, 1277, 1299, 1308, 1334, 1372, 1372, 1387, 1425, 1467, 1492, 1495, 1507, 1511, 1513, 1572, 1634, 1690, 1762, 2286, 3035, 3053, 3088, 3098, 3115, 3127, 3143, 3249, 3291, 3432, 3556, 3586, 3652
Zero-point energy: 6.386 eV
Entropy at 298.15 K (vibrations below 60 cm^-1 counted as 60): 560.3 J/(mol K)
Rotational constants (GHz): 0.660, 0.267, 0.232

### CC[C@H](C(=O)[C@@]1(C#N)CS1)c1nc(NN)c[nH]1, C10H13N5OS

30
CC[C@H](C(=O)[C@@]1(C#N)CS1)c1nc(NN)c[nH]1
C 0.10 0.29 2.38
C 1.09 0.47 1.24
C 0.41 0.50 -0.15
C -0.48 1.71 -0.24
O -1.69 1.69 -0.29
C 0.23 3.06 -0.21
C 1.58 3.12 -0.72
N 2.65 3.14 -1.15
C -0.62 4.27 -0.36
S -0.07 4.00 1.33
C -0.27 -0.80 -0.43
N 0.40 -1.93 -0.59
C -0.55 -2.90 -0.75
N -0.18 -4.24 -0.90
N 1.15 -4.49 -1.33
C -1.81 -2.36 -0.69
N -1.60 -1.02 -0.47
H -0.46 -0.64 2.27
H 0.62 0.26 3.34
H -0.62 1.11 2.42
H 1.68 1.37 1.37
H 1.79 -0.37 1.22
H 1.21 0.62 -0.89
H -0.18 5.12 -0.86
H -1.67 4.08 -0.54
H -0.82 -4.74 -1.50
H 1.48 -3.68 -1.84
H 1.72 -4.54 -0.50
H -2.79 -2.79 -0.76
H -2.29 -0.29 -0.39

Harmonic vibrations (cm^-1): 22, 36, 43, 60, 86, 91, 115, 138, 165, 168, 200, 201, 219, 262, 272, 311, 324, 344, 384, 459, 471, 496, 528, 557, 614, 637, 647, 660, 674, 713, 716, 745, 781, 816, 833, 843, 908, 924, 946, 974, 1007, 1039, 1046, 1058, 1082, 1099, 1115, 1147, 1192, 1220, 1249, 1264, 1269, 1295, 1332, 1350, 1365, 1383, 1402, 1426, 1461, 1484, 1495, 1506, 1508, 1511, 1568, 1615, 1707, 1760, 2286, 3036, 3050, 3057, 3100, 3120, 3125, 3143, 3250, 3286, 3461, 3554, 3588, 3647
Zero-point energy: 6.388 eV
Entropy at 298.15 K (vibrations below 60 cm^-1 counted as 60): 562.8 J/(mol K)
Rotational constants (GHz): 0.943, 0.222, 0.210

### CC[C@H](C(=O)Nc1coc(C(C)(C)CC)c1Cl)[P@](C)CS(C)(=O)=O, C16H27ClNO4PS

51
CC[C@H](C(=O)Nc1coc(C(C)(C)CC)c1Cl)[P@](C)CS(C)(=O)=O
C -4.06 3.99 1.70
C -2.59 3.63 1.52
C -2.35 2.31 0.79
C -0.86 2.09 0.64
O -0.12 2.95 0.20
N -0.41 0.85 0.98
C 0.89 0.43 0.73
C 1.95 1.09 0.21
O 3.02 0.24 0.13
C 2.65 -0.98 0.59
C 3.71 -2.04 0.50
C 3.24 -3.37 1.09
C 4.94 -1.56 1.28
C 4.11 -2.21 -0.98
C 2.95 -2.52 -1.92
C 1.34 -0.91 0.97
Cl 0.32 -2.13 1.62
P -3.09 2.37 -0.94
C -4.75 1.62 -0.67
C -2.20 0.96 -1.78
S -2.61 -0.70 -1.28
C -1.22 -1.65 -1.82
O -2.65 -0.78 0.16
O -3.76 -1.11 -2.03
H -4.54 4.21 0.75
H -4.61 3.18 2.18
H -4.16 4.87 2.32
H -2.11 3.56 2.50
H -2.07 4.42 0.97
H -2.80 1.48 1.33
H -1.10 0.14 1.18
H 2.10 2.11 -0.10
H 2.98 -3.26 2.14
H 4.06 -4.09 1.01
H 2.38 -3.77 0.57
H 5.74 -2.30 1.19
H 5.31 -0.61 0.90
H 4.71 -1.44 2.34
H 4.85 -3.01 -1.02
H 4.61 -1.30 -1.31
H 2.42 -3.43 -1.63
H 2.23 -1.70 -1.93
H 3.31 -2.66 -2.94
H -5.41 2.39 -0.26
H -4.73 0.77 -0.00
H -5.15 1.31 -1.63
H -1.13 1.11 -1.64
H -2.43 1.01 -2.84
H -1.12 -1.54 -2.90
H -0.33 -1.32 -1.30
H -1.45 -2.68 -1.57

Harmonic vibrations (cm^-1): 22, 22, 34, 47, 52, 66, 73, 84, 103, 104, 125, 134, 153, 169, 175, 187, 199, 208, 216, 222, 230, 236, 242, 244, 253, 265, 291, 300, 314, 324, 329, 334, 342, 350, 376, 381, 405, 428, 488, 490, 499, 529, 550, 590, 609, 638, 646, 667, 709, 715, 722, 742, 752, 770, 773, 786, 809, 814, 831, 849, 906, 926, 930, 935, 963, 972, 977, 979, 1006, 1015, 1026, 1058, 1072, 1088, 1098, 1102, 1123, 1135, 1141, 1167, 1187, 1198, 1208, 1213, 1235, 1252, 1267, 1298, 1314, 1332, 1343, 1350, 1354, 1360, 1369, 1384, 1401, 1407, 1415, 1419, 1426, 1427, 1456, 1461, 1464, 1483, 1485, 1494, 1497, 1499, 1506, 1508, 1508, 1511, 1517, 1521, 1578, 1609, 1660, 1729, 3032, 3034, 3034, 3036, 3038, 3043, 3046, 3052, 3056, 3066, 3078, 3093, 3108, 3110, 3115, 3116, 3118, 3118, 3120, 3128, 3136, 3137, 3148, 3161, 3167, 3331, 3550
Zero-point energy: 11.435 eV
Entropy at 298.15 K (vibrations below 60 cm^-1 counted as 60): 752.2 J/(mol K)
Rotational constants (GHz): 0.344, 0.118, 0.103

### CC/C(C(=O)OC)=C(\Br)c1cc(C)ns1, C10H12BrNO2S

27
CC/C(C(=O)OC)=C(\Br)c1cc(C)ns1
C 1.44 0.22 -3.49
C 1.95 0.98 -2.26
C 1.08 0.71 -1.06
C -0.18 1.51 -1.02
O -0.22 2.69 -1.25
O -1.26 0.76 -0.76
C -2.48 1.51 -0.62
C 1.36 -0.17 -0.08
Br 2.91 -1.26 -0.19
C 0.60 -0.36 1.15
C 0.16 -1.53 1.72
C -0.54 -1.27 2.93
C -1.18 -2.32 3.79
N -0.62 -0.00 3.29
S 0.16 0.93 2.18
H 1.47 -0.85 -3.32
H 2.06 0.45 -4.35
H 0.42 0.50 -3.72
H 1.92 2.05 -2.44
H 2.97 0.70 -2.04
H -2.38 2.21 0.20
H -2.69 2.05 -1.54
H -3.24 0.77 -0.42
H 0.32 -2.51 1.30
H -0.45 -3.09 4.05
H -1.57 -1.87 4.69
H -2.00 -2.81 3.25

Harmonic vibrations (cm^-1): 26, 35, 48, 53, 68, 76, 93, 115, 150, 169, 182, 218, 221, 236, 282, 301, 316, 351, 376, 446, 485, 567, 584, 611, 634, 677, 713, 778, 805, 813, 836, 849, 876, 958, 977, 1015, 1024, 1061, 1080, 1100, 1166, 1184, 1190, 1212, 1229, 1288, 1338, 1359, 1393, 1414, 1417, 1439, 1476, 1493, 1493, 1495, 1498, 1504, 1507, 1510, 1570, 1673, 1774, 3039, 3048, 3064, 3069, 3109, 3114, 3126, 3132, 3148, 3155, 3183, 3224
Zero-point energy: 5.594 eV
Entropy at 298.15 K (vibrations below 60 cm^-1 counted as 60): 564.2 J/(mol K)
Rotational constants (GHz): 0.478, 0.369, 0.238